Reaction thermochemistry (calculated, isolated molecules, 298.15 K, machine-learned potential, ±2 kJ/mol)

reaction,type,reaction enthalpy (kJ/mol),Gibbs energy of reaction (kJ/mol),log10 K
C#CCC(O)(O)C#CC -> C#CC=C(O)C#CC + O,loss of water,27.0,-20.3,3.5
C#CCC(O)(O)C#CC + C -> C#CC + C#CCC(C)(O)O,exchange of groups with methane,-0.8,-0.6,0.1
COOC(=O)C[N+](=O)[O-] + [H][H] -> CO + O=C(O)C[N+](=O)[O-],reduction of the peroxide with hydrogen,-310.1,-325.7,57.1
COOC(=O)C[N+](=O)[O-] + ClCl -> O=C(C[N+](=O)[O-])OOCCl + Cl,chlorination of a saturated carbon,-119.2,-116.5,20.4
Fc1cscc1S + O[N+](=O)[O-] -> O=[N+]([O-])c1scc(S)c1F + O,nitration of the aromatic ring with nitric acid,-90.8,-85.5,15.0
Fc1cscc1S + ClCl -> Fc1csc(Cl)c1S + Cl,chlorination of the aromatic ring,-106.0,-102.1,17.9
CB(C)CP(C)C + ClCl -> CB(C)C(Cl)P(C)C + Cl,chlorination of a saturated carbon,-122.9,-119.4,20.9
CB(C)CP(C)C + ClCl -> CB(C)CP(C)CCl + Cl,chlorination of a saturated carbon,-115.4,-111.9,19.6
O=CCCP(=O)(O)O + ClCl -> O=CC(Cl)CP(=O)(O)O + Cl,chlorination of a saturated carbon,-96.6,-95.1,16.7
O=CCCP(=O)(O)O + NO -> O=P(O)(O)CCC=NO + O,oxime formation,-51.0,-44.3,7.8
Sc1ccc(Br)cn1 + ClCl -> Sc1ccc(Br)c(Cl)n1 + Cl,chlorination of the aromatic ring,-119.2,-116.8,20.5
Sc1ccc(Br)cn1 + Cl -> Sc1ccc(Cl)cn1 + Br,exchange of bromine for chlorine,5.0,5.0,-0.9